Calculated conformers of CC(C)[C@]12CCN[C@@H]1CCNC2 (isolated molecules, atoms numbered as in the SMILES, hydrogens last, ±0.4 kJ/mol)

conformer	shape	energy above the lowest (kJ/mol)
1	C1-C2-C4-C5 -78°; C2 on C4 axial; C5 on C4 equatorial; N7 on C8 equatorial	0.00
2	C1-C2-C4-C5 148°; C2 on C4 axial; C5 on C4 equatorial; N7 on C8 equatorial	13.57
3	C1-C2-C4-C5 -168°; C2 on C4 axial; C5 on C4 equatorial; N7 on C8 equatorial	16.37
4	C1-C2-C4-C5 64°; C2 on C4 axial; C5 on C4 equatorial; N7 on C8 equatorial	22.89
5	C1-C2-C4-C5 32°; C2 on C4 axial; C5 on C4 equatorial; N7 on C8 equatorial	27.46